## Electron affinities of radicals, calculated (isolated molecules, 298.15 K, machine-learned potential, ±0.7 kcal/mol)

radical	anion	electron affinity (kcal/mol)
COC(=O)ON=Cc1cc([S])c(C(C)=O)cn1	COC(=O)ON=Cc1cc([S-])c(C(C)=O)cn1	73.8
COC(=O)ON=Cn1nnc([N+](=O)[O-])c1B([O])OC(C)=O	COC(=O)ON=Cn1nnc([N+](=O)[O-])c1B([O-])OC(C)=O	105.3
[CH2]C(=O)OB(O)c1c([N+](=O)[O-])nnn1C=NOC(=O)OC	[CH2-]C(=O)OB(O)c1c([N+](=O)[O-])nnn1C=NOC(=O)OC	71.9
[CH2]S(=O)(=O)c1cnc2cc(Br)c(C(=O)OC)c(OC)c2c1O	[CH2-]S(=O)(=O)c1cnc2cc(Br)c(C(=O)OC)c(OC)c2c1O	72.0
COC(=O)c1c(Br)cc2ncc(S(C)(=O)=O)c([O])c2c1OC	COC(=O)c1c(Br)cc2ncc(S(C)(=O)=O)c([O-])c2c1OC	93.4
COC(=O)c1c(C[NH])cccc1CCc1ccccc1	COC(=O)c1c(C[NH-])cccc1CCc1ccccc1	26.8
COC(=O)c1c([NH])c(CCO)c(C)c(SC)c1NC(C)=O	COC(=O)c1c([NH-])c(CCO)c(C)c(SC)c1NC(C)=O	63.3
COC(=O)c1c(N)c(CCO)c(C)c(SC)c1[N]C(C)=O	COC(=O)c1c(N)c(CCO)c(C)c(SC)c1[N-]C(C)=O	67.9
[CH2]C(=O)Nc1c(SC)c(C)c(CCO)c(N)c1C(=O)OC	[CH2-]C(=O)Nc1c(SC)c(C)c(CCO)c(N)c1C(=O)OC	49.8
COC(=O)c1c(NN)ncc([N]OC(F)[N+](=O)[O-])c1N	COC(=O)c1c(NN)ncc([N-]OC(F)[N+](=O)[O-])c1N	49.9
COC(=O)c1c(NN)ncc(NOC(F)[N+](=O)[O-])c1[NH]	COC(=O)c1c(NN)ncc(NOC(F)[N+](=O)[O-])c1[NH-]	73.2